**Computed bond dissociation enthalpies of Brc1ccc(Br)nc1 (gas phase, 298.15 K, from a machine-learned potential, ±1.9 kJ/mol)**

| bond | radicals formed | bond dissociation enthalpy (kJ/mol) |
| --- | --- | --- |
| C-Br | bromine atom, [Br] + Brc1cc[c]cn1 | 343 |
| C-Br | Brc1cc[c]nc1 + bromine atom, [Br] | 325 |
| C-H | Brc1[c]cc(Br)nc1 + hydrogen atom, [H] | 476 |
| C-H | Brc1c[c]c(Br)nc1 + hydrogen atom, [H] | 478 |
| C-H | Brc1[c]nc(Br)cc1 + hydrogen atom, [H] | 458 |